Geometry (calculated, gas phase, Å, at the energy minimum)

18
C7H7NO3
H -2.82 2.63 0.35
C -1.62 1.74 -1.19
H -1.53 1.58 2.19
C -0.17 0.57 0.89
C -0.54 0.91 -1.48
O 1.22 -0.47 -0.84
O 0.63 -2.82 0.01
C 0.17 0.34 -0.44
H 2.91 -0.72 0.15
O 2.65 -3.02 0.99
C 1.81 -2.37 0.43
N 1.95 -1.01 0.22
H -2.17 2.19 -2.00
H 0.39 0.11 1.68
H 0.60 -3.75 0.26
C -1.26 1.40 1.16
C -1.98 1.99 0.13
H -0.24 0.70 -2.50
SMILES: O=C(O)NOc1ccccc1